Computed tautomers (gas phase, 298.15 K, ±0.4 kcal/mol):

tautomer A	tautomer B	ΔH (A to B) (kcal/mol)	ΔG (A to B) (kcal/mol)
C=C(C(N)=O)C1CC1	C=C(C(=N)O)C1CC1	10.7	11.0
NC(=O)C1CCCSC1	NC(O)=C1CCCSC1	23.7	24.2
NC(=O)C1CCCSC1	N=C(O)C1CCCSC1	11.7	12.4
CC(=O)C=C(O)C1CO1	C=C(O)CC(=O)C1CO1	13.4	13.8
CC(=O)C=C(O)C1CO1	CC(O)=CC(O)=C1CO1	28.2	27.8
CC(=O)C=C(O)C1CO1	C=C(O)C=C(O)C1CO1	17.9	18.3
CC(=O)C=C(O)C1CO1	CC(=O)CC(O)=C1CO1	23.1	22.5
CS(=O)CC=NO	CS(=O)CCN=O	15.8	15.2
O=C(O)C=C(O)CCl	O=C(O)CC(O)=CCl	9.4	8.5
O=C(O)C=C(O)CCl	O=C(C=C(O)O)CCl	6.5	6.5
O=C(O)C=C(O)CCl	OC(O)=CC(O)=CCl	24.9	24.6
O=C(O)C=C(O)CCl	O=C(O)CC(=O)CCl	2.2	1.2
C#CNC(=O)O	C#CN=C(O)O	10.4	11.0
CCC(=O)C=CCCO	CC=C(O)CC=CCO	12.0	11.8
CCC(=O)C=CCCO	CC=C(O)C=CCCO	8.7	7.6
CCC(=O)C=CCCO	CCC(=O)CC=CCO	2.1	2.3
CCC(=O)C=CCCO	CCC(O)=CC=CCO	9.1	9.3
CC(=O)c1cnnnc1	C=C(O)c1cnnnc1	9.5	10.0